## Conformers of CS(=O)(=O)[C@@H](O)S[C@@H]1CCCC[C@@H](C(=O)N[C@@H]2CNCCOC2)C1 (calculated, gas phase, atoms numbered as in the SMILES, hydrogens last, machine-learned potential, ±0.1 kcal/mol)

conformer  shape                                                                                                                                                         relative energy (kcal/mol)
1          C1-S2-C5-O6 61°; S2-C5-O6-H29 164°; S2-C5-S7-C8 -63°; C5-S7-C8-C9 -138°; C12-C13-C14-O15 2°                                                                   0.00
2          C1-S2-C5-O6 164°; S2-C5-O6-H29 -46°; S2-C5-S7-C8 -89°; C5-S7-C8-C9 61°; C12-C13-C14-O15 21°; hydrogen bond O6-H···O4 2.24 Å; hydrogen bond N16-H···O6 2.07 Å  3.48
3          C1-S2-C5-O6 165°; S2-C5-O6-H29 -45°; S2-C5-S7-C8 -61°; C5-S7-C8-C9 -53°; C12-C13-C14-O15 51°; hydrogen bond O6-H···O4 2.27 Å                                  3.66
4          C1-S2-C5-O6 -77°; S2-C5-O6-H29 -41°; S2-C5-S7-C8 -93°; C5-S7-C8-C9 -86°; C12-C13-C14-O15 34°; hydrogen bond O6-H···O3 2.19 Å                                  5.15
5          C1-S2-C5-O6 -30°; S2-C5-O6-H29 -179°; S2-C5-S7-C8 -59°; C5-S7-C8-C9 -71°; C12-C13-C14-O15 -86°                                                                6.97